Relaxed molecules, calculated positions (Å). Atoms in the order of the SMILES, hydrogens last

Positions:
C1 0.907 1.974 0.746
C2 1.860 1.362 -0.281
C3 1.294 0.064 -0.862
C4 -0.030 0.363 -1.570
C5 -0.936 0.656 -0.374
C6 -0.537 1.999 0.243
C7 -0.613 -0.516 0.583
C8 -1.605 -1.640 0.419
C9 -1.295 -3.043 0.674
O10 -1.414 -2.553 -0.667
C11 0.847 -0.911 0.242
H12 1.233 2.980 1.016
H13 0.953 1.385 1.666
H14 2.831 1.176 0.183
H15 2.026 2.069 -1.099
H16 2.027 -0.395 -1.525
H17 0.039 1.202 -2.264
H18 -0.381 -0.516 -2.112
H19 -1.994 0.671 -0.641
H20 -1.210 2.252 1.065
H21 -0.651 2.779 -0.516
H22 -0.700 -0.181 1.621
H23 -2.643 -1.341 0.538
H24 -0.291 -3.322 0.967
H25 -2.083 -3.717 0.982
H26 0.873 -1.926 -0.152
H27 1.497 -0.870 1.117

Bonds of each atom but hydrogen, with their lengths:
C1: C2 1.529, C6 1.529, H12 1.091, H13 1.093
C2: C1 1.529, C3 1.531, H14 1.092, H15 1.094
C3: C2 1.531, C4 1.531, C11 1.539, H16 1.090
C4: C3 1.531, C5 1.529, H17 1.091, H18 1.091
C5: C4 1.529, C6 1.531, C7 1.547, H19 1.091
C6: C1 1.529, C5 1.531, H20 1.092, H21 1.094
C7: C5 1.547, C8 1.508, C11 1.550, H22 1.094
C8: C7 1.508, C9 1.459, O10 1.432, H23 1.087
C9: C8 1.459, O10 1.433, H24 1.082, H25 1.082
O10: C8 1.432, C9 1.433
C11: C3 1.539, C7 1.550, H26 1.089, H27 1.091

C5 [C@H]: H19, C6, C7 anticlockwise seen from C4
C7 [C@@H]: H22, C8, C11 clockwise seen from C5

SMILES: C1C[C@@H]2C[C@H](C1)[C@@H]([C@@H]1CO1)C2

---

Positions:
C1 0.850 1.034 -1.356
N2 0.639 0.854 0.063
C3 1.096 1.939 0.908
C4 -0.143 -0.118 0.603
O5 -0.411 -0.156 1.796
C6 -0.669 -1.188 -0.334
C7 -1.477 -2.205 0.437
F8 -1.918 -3.177 -0.456
H9 0.690 0.109 -1.897
H10 1.880 1.350 -1.525
H11 0.188 1.801 -1.764
H12 0.548 2.859 0.689
H13 2.157 2.115 0.734
H14 0.932 1.667 1.944
H15 0.157 -1.693 -0.837
H16 -1.292 -0.741 -1.110
H17 -0.879 -2.694 1.201
H18 -2.348 -1.755 0.903

Bonds of each atom but hydrogen, with their lengths:
C1: N2 1.446, H9 1.083, H10 1.091, H11 1.092
N2: C1 1.446, C3 1.449, C4 1.359
C3: N2 1.449, H12 1.093, H13 1.089, H14 1.084
C4: N2 1.359, O5 1.223, C6 1.516
O5: C4 1.223
C6: C4 1.516, C7 1.510, H15 1.091, H16 1.091
C7: C6 1.510, F8 1.392, H17 1.086, H18 1.085
F8: C7 1.392

Double bond: C4=O5

SMILES: CN(C)C(=O)CCF